## Tautomers, computed (isolated molecules, 298.15 K, machine-learned potential, ±0.6 kcal/mol)

| tautomer A | tautomer B | ΔH (A to B) (kcal/mol) | ΔG (A to B) (kcal/mol) |
| --- | --- | --- | --- |
| C=CC(=CO)OC=Cc1ccco1 | C=CC(C=O)OC=Cc1ccco1 | -0.5 | -1.1 |
| C#CC=C(S)OCc1ccc([N+](=O)[O-])cc1 | C#CCC(=S)OCc1ccc([N+](=O)[O-])cc1 | -7.7 | -7.6 |